Calculated conformers (gas phase, atoms numbered as in the SMILES, hydrogens last, ±0.4 kJ/mol):

CC(=O)/C=C(/C)C(F)F

| conformer | shape | relative energy (kJ/mol) |
| --- | --- | --- |
| 1 | C1-C2-C4-C5 163°; C4-C5-C7-F8 117° | 0.0 |
| 2 | C1-C2-C4-C5 174°; C4-C5-C7-F8 121° | 0.1 |
| 3 | C1-C2-C4-C5 -17°; C4-C5-C7-F8 102° | 12.7 |

CC(=O)/C=C(/C)C1CC1

| conformer | shape | relative energy (kJ/mol) |
| --- | --- | --- |
| 1 | C1-C2-C4-C5 180°; C4-C5-C7-C8 134° | 0.0 |
| 2 | C1-C2-C4-C5 -9°; C4-C5-C7-C8 125° | 10.4 |
| 3 | C1-C2-C4-C5 -45°; C4-C5-C7-C8 -109° | 15.8 |
| 4 | C1-C2-C4-C5 30°; C4-C5-C7-C8 49° | 16.0 |

CC(=O)/C=C(\C)C1CC1

| conformer | shape | relative energy (kJ/mol) |
| --- | --- | --- |
| 1 | C1-C2-C4-C5 -169°; C4-C5-C7-C8 18° | 0.0 |
| 2 | C1-C2-C4-C5 11°; C4-C5-C7-C8 95° | 9.2 |
| 3 | C1-C2-C4-C5 -11°; C4-C5-C7-C8 89° | 9.7 |

CC(=O)/C=C(/C)CCO

| conformer | shape | relative energy (kJ/mol) |
| --- | --- | --- |
| 1 | C1-C2-C4-C5 -155°; C4-C5-C7-C8 -97°; C5-C7-C8-O9 57°; C7-C8-O9-H21 33°; hydrogen bond O9-H···O3 1.94 Å | 0.0 |
| 2 | C1-C2-C4-C5 172°; C4-C5-C7-C8 83°; C5-C7-C8-O9 63°; C7-C8-O9-H21 -174° | 8.5 |
| 3 | C1-C2-C4-C5 170°; C4-C5-C7-C8 83°; C5-C7-C8-O9 -179°; C7-C8-O9-H21 69° | 9.0 |

CC(=O)/C=C(\C)CCO

| conformer | shape | relative energy (kJ/mol) |
| --- | --- | --- |
| 1 | C1-C2-C4-C5 -167°; C4-C5-C7-C8 105°; C5-C7-C8-O9 -65°; C7-C8-O9-H21 52° | 0.0 |
| 2 | C1-C2-C4-C5 -167°; C4-C5-C7-C8 115°; C5-C7-C8-O9 176°; C7-C8-O9-H21 65° | 5.6 |
| 3 | C1-C2-C4-C5 -170°; C4-C5-C7-C8 112°; C5-C7-C8-O9 -179°; C7-C8-O9-H21 -66° | 5.9 |
| 4 | C1-C2-C4-C5 168°; C4-C5-C7-C8 99°; C5-C7-C8-O9 173°; C7-C8-O9-H21 64° | 6.4 |
| 5 | C1-C2-C4-C5 -165°; C4-C5-C7-C8 8°; C5-C7-C8-O9 -72°; C7-C8-O9-H21 -173° | 7.3 |

CC(=O)/C=C(/C)NC(C)=O

| conformer | shape | relative energy (kJ/mol) |
| --- | --- | --- |
| 1 | C1-C2-C4-C5 180°; C4-C5-N7-C8 180°; C5-N7-C8-C9 -177°; hydrogen bond N7-H···O3 1.81 Å | 0.0 |
| 2 | C1-C2-C4-C5 -180°; C4-C5-N7-C8 -179°; C5-N7-C8-C9 2°; hydrogen bond N7-H···O3 1.83 Å | 26.3 |